## Geometry and vibrations of CCOc1ccoc1S(N)(=O)=O, C6H9NO4S (calculated, isolated molecules, Å, at the energy minimum)

Harmonic vibrations (cm^-1): 22, 53, 79, 93, 118, 186, 252, 273, 279, 307, 322, 365, 398, 456, 501, 558, 591, 614, 681, 688, 729, 754, 831, 857, 884, 900, 924, 1063, 1082, 1106, 1121, 1158, 1171, 1189, 1216, 1253, 1310, 1321, 1404, 1434, 1436, 1450, 1495, 1510, 1521, 1533, 1599, 1649, 3028, 3055, 3074, 3137, 3142, 3270, 3293, 3524, 3640
Zero-point energy: 418 kJ/mol
Entropy at 298.15 K (vibrations below 60 cm^-1 counted as 60): 458.7 J/(mol K)
Rotational constants (GHz): 1.192, 0.670, 0.472

21
C6H9NO4S
C -1.3821 0.8370 -0.3491
O -2.6586 0.8370 0.1235
H -3.6545 -0.2000 1.5956
C -2.7022 -0.0761 1.1147
C 1.3567 -1.1013 1.0528
C 2.8056 -1.1652 0.6467
H 3.2315 -0.1652 0.6066
H 1.2386 -0.6357 2.0333
H -1.2656 -1.4375 2.0195
S -0.9349 1.9839 -1.5885
C -1.4956 -0.6746 1.2985
C -0.6275 -0.0705 0.3365
O -0.1150 2.9802 -0.9908
O 0.6746 -0.3075 0.0782
H 2.9083 -1.6299 -0.3318
O -2.1190 2.3049 -2.3046
H 3.3675 -1.7539 1.3693
N 0.0364 1.1428 -2.5902
H 0.8786 0.8258 -2.1283
H -0.4516 0.4029 -3.0742
H 0.9088 -2.0971 1.0824